## Tautomers, computed (isolated molecules, 298.15 K, ±0.4 kcal/mol)

tautomer A	tautomer B	ΔH (A to B) (kcal/mol)	ΔG (A to B) (kcal/mol)
CC(O)=CC(O)C(C)C	CC(=O)CC(O)C(C)C	-9.8	-10.9
C=C(O)CC(O)C(C)C	CC(=O)CC(O)C(C)C	-11.9	-13.1
CC(=O)CC(O)=C(N)O	CC(=O)CC(O)C(N)=O	-24.8	-24.7
CC(O)=CC(O)=C(N)O	CC(=O)CC(O)C(N)=O	-30.1	-30.6
C=C(O)CC(O)=C(N)O	CC(=O)CC(O)C(N)=O	-37.3	-37.4
CC(O)=CC(O)C(=N)O	CC(=O)CC(O)C(N)=O	-25.1	-25.6